Computed reaction enthalpies from bond strengths (gas phase, 298.15 K, bond dissociation enthalpies in kcal/mol, ±0.7 kcal/mol)

CC(=O)Oc1ccc2ccc(C(C)(C)C)cc2n1 + Cl -> CC(C)(C)c1ccc2ccc(OC(=O)CCl)nc2c1 + [H][H]: ΔH 21.3 kcal/mol
  broken: C-H in CC(=O)Oc1ccc2ccc(C(C)(C)C)cc2n1 98.5, Cl-H in Cl 103.0
  formed: C-Cl in CC(C)(C)c1ccc2ccc(OC(=O)CCl)nc2c1 76.1, H-H in [H][H] 104.1